# Computed electron affinities of radicals (isolated molecules, 298.15 K, ±0.5 kcal/mol)

{"radical": "ClCC1C=C[N]C=C1", "anion": "ClCC1C=C[N-]C=C1", "electron_affinity_kcal_per_mol": 40.8}
{"radical": "CC(C)c1ncccc1[O]", "anion": "CC(C)c1ncccc1[O-]", "electron_affinity_kcal_per_mol": 58.3}
{"radical": "[CH2]C(=O)CCCCCF", "anion": "[CH2-]C(=O)CCCCCF", "electron_affinity_kcal_per_mol": 46.1}
{"radical": "CC(=O)[CH]CCCCF", "anion": "CC(=O)[CH-]CCCCF", "electron_affinity_kcal_per_mol": 46.4}
{"radical": "COC(=O)[CH]C(CCO)(OC)OC", "anion": "COC(=O)[CH-]C(CCO)(OC)OC", "electron_affinity_kcal_per_mol": 54.8}
{"radical": "COC(=O)CC(CC[O])(OC)OC", "anion": "COC(=O)CC(CC[O-])(OC)OC", "electron_affinity_kcal_per_mol": 49.3}
{"radical": "CC(CN(C)C)C1CC[C](C=O)C1", "anion": "CC(CN(C)C)C1CC[C-](C=O)C1", "electron_affinity_kcal_per_mol": 35.2}
{"radical": "C=C[C](N)C(=O)OCF", "anion": "C=C[C-](N)C(=O)OCF", "electron_affinity_kcal_per_mol": 37.7}
{"radical": "C=CC([NH])C(=O)OCF", "anion": "C=CC([NH-])C(=O)OCF", "electron_affinity_kcal_per_mol": 37.3}